Computed proton affinities of C=C(Br)CP(C)c1nnsn1 (isolated molecules, 298.15 K, machine-learned potential, ±2 kJ/mol)

| ion formed | atom | proton affinity (kJ/mol) |
| --- | --- | --- |
| C=C(Br)C[PH+](C)c1nnsn1 | P | 894 |
| C=C(Br)CP(C)c1nsn[nH+]1 | N | 865 |
| C=C(Br)CP(C)c1nns[nH+]1 | N | 833 |
| C=C(Br)CP(C)c1n[nH+]sn1 | N | 826 |